**Conformers, computed (gas phase, atoms numbered as in the SMILES, hydrogens last, ±0.1 kcal/mol)**

**CC(=O)[C@H]1C[C@H](Br)CCC1=O**

conformer: shape; ΔE (kcal/mol)
1: C1-C2-C4-C5 164°; 0.00
2: C1-C2-C4-C5 160°; 0.58
3: C1-C2-C4-C5 -51°; 2.10
4: C1-C2-C4-C5 164°; 2.75
5: C1-C2-C4-C5 160°; 4.09

**CC(=O)[C@H]1C[C@@H](Br)CCC1=O**

1: C1-C2-C4-C5 167°; 0.00
2: C1-C2-C4-C5 -51°; 0.86
3: C1-C2-C4-C5 153°; 2.43
4: C1-C2-C4-C5 158°; 3.12
5: C1-C2-C4-C5 -73°; 4.21

**CS[C@H]1[C@H](C(=O)C[C@]2(P(C)C)COCO2)CC[C@H]1/C=N\O**

conformer: shape | ΔE (kcal/mol)
1: C1-S2-C3-C4 -63°; C3-C4-C5-O6 -99°; C4-C5-C7-C8 -146°; C5-C7-C8-P9 66°; C7-C8-P9-C10 74° | 0.00
2: C1-S2-C3-C4 148°; C3-C4-C5-O6 -49°; C4-C5-C7-C8 -99°; C5-C7-C8-P9 174°; C7-C8-P9-C10 165° | 0.20
3: C1-S2-C3-C4 77°; C3-C4-C5-O6 -4°; C4-C5-C7-C8 127°; C5-C7-C8-P9 -162°; C7-C8-P9-C10 74° | 0.58
4: C1-S2-C3-C4 -46°; C3-C4-C5-O6 -90°; C4-C5-C7-C8 82°; C5-C7-C8-P9 166°; C7-C8-P9-C10 63° | 0.58
5: C1-S2-C3-C4 176°; C3-C4-C5-O6 -76°; C4-C5-C7-C8 94°; C5-C7-C8-P9 -153°; C7-C8-P9-C10 -65° | 1.12

**CS[C@H]1[C@H](C(=O)C[C@@]2(P(C)C)COCO2)CC[C@H]1/C=N/O**

1: C1-S2-C3-C4 108°; C3-C4-C5-O6 -9°; C4-C5-C7-C8 -97°; C5-C7-C8-P9 170°; C7-C8-P9-C10 -174° | 0.00
2: C1-S2-C3-C4 163°; C3-C4-C5-O6 -32°; C4-C5-C7-C8 -87°; C5-C7-C8-P9 -170°; C7-C8-P9-C10 -42° | 0.72
3: C1-S2-C3-C4 -58°; C3-C4-C5-O6 -120°; C4-C5-C7-C8 -123°; C5-C7-C8-P9 161°; C7-C8-P9-C10 -175° | 0.92
4: C1-S2-C3-C4 171°; C3-C4-C5-O6 143°; C4-C5-C7-C8 -164°; C5-C7-C8-P9 176°; C7-C8-P9-C10 -174° | 2.36
5: C1-S2-C3-C4 -51°; C3-C4-C5-O6 -89°; C4-C5-C7-C8 -164°; C5-C7-C8-P9 174°; C7-C8-P9-C10 -173° | 2.63

**CS[C@H]1[C@@H](/C=N/O)CC[C@H]1C(=O)C[C@]1(P(C)C)COCO1**

1: C1-S2-C3-C4 92°; C3-C4-C5-N6 -113°; C5-N6-O7-H28 179°; C9-C10-C11-O12 -13°; C10-C11-C13-C14 80° | 0.00
2: C1-S2-C3-C4 -63°; C3-C4-C5-N6 -117°; C5-N6-O7-H28 180°; C9-C10-C11-O12 8°; C10-C11-C13-C14 101° | 0.63
3: C1-S2-C3-C4 95°; C3-C4-C5-N6 -116°; C5-N6-O7-H28 179°; C9-C10-C11-O12 -176°; C10-C11-C13-C14 -174° | 1.47
4: C1-S2-C3-C4 87°; C3-C4-C5-N6 116°; C5-N6-O7-H28 -179°; C9-C10-C11-O12 -1°; C10-C11-C13-C14 -180° | 2.67

**Cc1c(C(F)(F)C(=O)O)[nH]c(/C=N/O)c1F**

1: C2-C3-C4-F5 -167°; C3-C4-C7-O8 -98°; C4-C7-O9-H20 -176°; N10-C11-C12-N13 0°; C12-N13-O14-H23 180° | 0.00
2: C2-C3-C4-F5 -49°; C3-C4-C7-O8 -93°; C4-C7-O9-H20 -176°; N10-C11-C12-N13 0°; C12-N13-O14-H23 -180° | 0.25
3: C2-C3-C4-F5 162°; C3-C4-C7-O8 -93°; C4-C7-O9-H20 -176°; N10-C11-C12-N13 0°; C12-N13-O14-H23 -180° | 0.27
4: C2-C3-C4-F5 29°; C3-C4-C7-O8 49°; C4-C7-O9-H20 2°; N10-C11-C12-N13 0°; C12-N13-O14-H23 -180°; hydrogen bond N10-H···O8 2.15 Å | 0.93
5: C2-C3-C4-F5 172°; C3-C4-C7-O8 70°; C4-C7-O9-H20 -7°; N10-C11-C12-N13 0°; C12-N13-O14-H23 180° | 2.57